Bonds broken and formed (computed, isolated molecules, 298.15 K, bond dissociation enthalpies in kJ/mol, ±2 kJ/mol)

O=CN1CCOC(F)C1 + C (methane) → CN1CCOC(F)C1 + C=O (formaldehyde): ΔH 126.0 kJ/mol
  broken: N-C in O=CN1CCOC(F)C1 393.9, C-H in C (methane) 438.0
  formed: N-C in CN1CCOC(F)C1 337.4, C-H in C=O (formaldehyde) 368.5